Calculated enthalpies of isomers of C12H10F4 (gas phase, 298.15 K, ±0.03 eV)

isomer                                  enthalpy above the lowest of these (eV)
F[C@@H]1C[C@H]1/C=C/c1ccc(C(F)(F)F)cc1  1.037
Fc1ccc([C@@H]2CCC=C2C(F)(F)F)cc1        0.000